Computed enthalpies of isomers (isolated molecules, 298.15 K)

C10H6FN (±0.5 kcal/mol)

isomer,ΔH relative to the lowest isomer listed (kcal/mol)
N#Cc1ccc(C=C=CF)cc1,10.7
N#CC#CCc1ccc(F)cc1,10.3
N#CC=C=Cc1ccc(F)cc1,7.0
C#Cc1ccc2c(F)c[nH]c2c1,5.3
C#Cc1cccc2cc(F)[nH]c12,0.7
C#Cc1cc2cccc(F)c2[nH]1,0.0

C11H19NO2S2 (±0.3 kcal/mol)

isomer,ΔH relative to the lowest isomer listed (kcal/mol)
CC(C)[C@@]12CCCCS[C@H]1SN(C(=O)O)C2,3.5
CC(C)[C@@]12CCCCS[C@@H]1SN(C(=O)O)C2,0.0